Geometry and vibrations, calculated (gas phase, Å, at the energy minimum):

FC(F)(F)CC=C=COc1ccccc1, C11H9F3O

24
FC(F)(F)CC=C=COc1ccccc1
C -1.983 -0.444 -1.991
H 1.494 3.413 -0.721
H -1.027 -2.246 -1.450
H 0.451 -2.793 2.346
H 0.272 1.072 2.665
C 1.493 2.479 -0.179
C 1.481 0.086 1.204
C -1.880 -1.664 -1.111
C 2.178 1.380 -0.685
O 1.505 -1.113 1.903
C -0.674 -1.582 1.049
C 0.377 -1.882 1.772
H 2.715 1.459 -1.619
H -2.551 -0.738 0.786
H 2.692 -0.696 -0.369
F -0.887 0.314 -1.933
C -1.733 -1.291 0.338
F -2.163 -0.790 -3.272
F -3.021 0.330 -1.641
C 2.171 0.173 0.005
C 0.798 1.174 1.727
C 0.806 2.374 1.026
H 0.276 3.229 1.424
H -2.789 -2.243 -1.274

Frequencies (harmonic, cm-1): 16, 22, 31, 53, 72, 133, 180, 196, 287, 327, 346, 377, 417, 434, 497, 506, 529, 542, 572, 623, 650, 690, 707, 783, 786, 817, 842, 859, 897, 923, 936, 981, 1002, 1010, 1021, 1042, 1086, 1090, 1145, 1169, 1172, 1181, 1188, 1248, 1287, 1308, 1318, 1344, 1345, 1385, 1471, 1476, 1489, 1529, 1643, 1645, 2030, 3072, 3136, 3149, 3186, 3194, 3203, 3209, 3214, 3215
Zero-point energy: 110.4 kcal/mol
Entropy at 298.15 K (vibrations below 60 cm^-1 counted as 60): 489.8 J/(mol K)
Rotational constants (GHz): 0.867, 0.430, 0.345

FC(F)(F)CC=C=Cc1ccc(Cl)cc1, C11H8ClF3

23
FC(F)(F)CC=C=Cc1ccc(Cl)cc1
C 0.999 0.852 -0.986
C -0.257 -0.094 -2.896
F 0.393 1.004 4.228
H -1.414 -0.941 -4.503
C -1.337 -0.779 -3.439
H 2.400 -0.308 2.018
C 1.293 1.470 1.542
H 1.766 1.147 -1.694
C 0.981 0.016 3.542
Cl -3.677 -2.113 -3.254
C -1.165 -0.377 -0.688
C -0.157 0.118 -1.521
H -1.097 -0.229 0.381
F 0.007 -0.702 2.971
F 1.591 -0.777 4.429
C 1.155 1.174 0.277
H 0.517 0.282 -3.552
C 1.959 0.548 2.525
H 2.741 1.065 3.082
C -2.248 -1.062 -1.217
H -3.027 -1.447 -0.575
C -2.326 -1.257 -2.592
H 0.904 2.408 1.920

Frequencies (harmonic, cm-1): 21, 32, 35, 70, 90, 138, 184, 245, 251, 326, 347, 363, 370, 393, 415, 497, 526, 541, 553, 585, 640, 648, 698, 716, 770, 834, 840, 849, 861, 901, 923, 965, 986, 1021, 1034, 1117, 1123, 1133, 1147, 1185, 1197, 1220, 1276, 1294, 1304, 1321, 1340, 1385, 1427, 1474, 1478, 1533, 1619, 1644, 2020, 3075, 3137, 3150, 3156, 3181, 3186, 3213, 3214
Zero-point energy: 101.8 kcal/mol
Entropy at 298.15 K (vibrations below 60 cm^-1 counted as 60): 495.0 J/(mol K)
Rotational constants (GHz): 1.142, 0.193, 0.172

FC(F)(F)OC=C=CCc1ccncc1, C10H8F3NO

23
FC(F)(F)OC=C=CCc1ccncc1
C 1.110 -0.246 -0.954
C 0.655 -0.825 -2.135
H 0.208 3.079 -0.383
F -2.139 0.407 3.858
H 0.058 -2.658 -3.081
C 1.014 -2.441 0.006
C 0.409 -2.191 -2.170
H 2.172 1.437 -0.171
F -1.378 2.139 2.834
C -2.088 0.886 0.432
C -1.588 0.828 2.735
N 0.579 -3.004 -1.124
H 1.636 -0.694 1.087
O -2.430 0.512 1.731
H -2.897 0.641 -0.236
H 1.148 -3.107 0.848
F -0.397 0.242 2.609
C 1.345 1.232 -0.854
H 1.638 1.631 -1.827
C -0.973 1.444 0.049
H 0.495 -0.222 -3.019
C 1.292 -1.086 0.139
C 0.133 1.996 -0.375

Frequencies (harmonic, cm-1): 17, 35, 45, 59, 69, 131, 150, 235, 271, 324, 334, 384, 408, 451, 493, 503, 557, 604, 626, 669, 678, 741, 759, 766, 804, 842, 870, 875, 885, 945, 957, 979, 1003, 1010, 1076, 1092, 1105, 1189, 1195, 1212, 1224, 1239, 1248, 1276, 1299, 1328, 1370, 1372, 1446, 1459, 1485, 1534, 1613, 1651, 2039, 3038, 3079, 3140, 3170, 3174, 3189, 3196, 3237
Zero-point energy: 103.1 kcal/mol
Entropy at 298.15 K (vibrations below 60 cm^-1 counted as 60): 487.8 J/(mol K)
Rotational constants (GHz): 1.082, 0.373, 0.329

FC(F)(F)OCC=C=CC1CC1, C8H9F3O

21
FC(F)(F)OCC=C=CC1CC1
H 0.518 2.423 3.163
C -0.472 0.557 2.457
F -3.120 -0.331 -3.072
H 0.437 0.371 -1.782
F -1.456 1.014 -3.341
C 0.133 -0.670 -1.864
H 0.569 -1.112 -2.759
H 1.435 0.136 3.486
C -1.802 -0.261 -3.122
C 1.721 -0.297 1.380
C 0.517 -1.438 -0.644
C 0.448 1.737 2.333
O -1.308 -0.738 -1.976
H 0.561 2.180 1.355
C 1.009 0.346 2.514
H -1.029 0.444 3.374
C 1.123 -0.880 0.373
H 2.804 -0.256 1.382
H -0.983 0.223 1.566
F -1.388 -0.954 -4.191
H 0.282 -2.496 -0.630

Frequencies (harmonic, cm-1): 18, 23, 46, 79, 129, 139, 174, 239, 317, 352, 384, 439, 459, 549, 606, 625, 631, 685, 755, 781, 805, 840, 885, 893, 926, 970, 1008, 1053, 1063, 1080, 1084, 1119, 1132, 1159, 1187, 1205, 1234, 1259, 1273, 1308, 1318, 1400, 1418, 1473, 1478, 1514, 1520, 2028, 3063, 3126, 3146, 3146, 3150, 3162, 3170, 3234, 3247
Zero-point energy: 99.4 kcal/mol
Entropy at 298.15 K (vibrations below 60 cm^-1 counted as 60): 459.2 J/(mol K)
Rotational constants (GHz): 1.907, 0.370, 0.340

FC(F)(F)OCC=C=CCc1ccccc1, C12H11F3O

27
FC(F)(F)OCC=C=CCc1ccccc1
C -4.119 -0.630 -1.766
C 0.113 -0.336 1.969
H 5.206 0.731 0.197
C 0.793 0.984 1.707
H -3.184 -0.610 2.109
H 1.263 1.336 2.627
C 3.764 0.567 -1.383
H -1.917 -1.502 -0.568
H 3.507 0.989 1.970
F -4.800 0.396 -2.243
O -3.598 -0.282 -0.586
H 0.043 1.719 1.416
F -4.949 -1.678 -1.677
H -3.393 -2.209 0.134
C -2.793 -1.304 0.045
C -2.397 -0.788 1.388
F -3.182 -0.966 -2.664
H 0.720 -1.139 2.371
C 1.841 0.855 0.629
H 0.403 0.688 -0.954
C 1.456 0.698 -0.703
H 2.097 0.443 -2.732
C 3.198 0.864 0.940
C 4.156 0.720 -0.060
C 2.409 0.558 -1.703
H 4.506 0.460 -2.161
C -1.145 -0.565 1.698

Frequencies (harmonic, cm-1): 7, 15, 16, 36, 64, 110, 149, 163, 191, 244, 309, 318, 340, 410, 439, 447, 481, 545, 565, 581, 617, 626, 628, 684, 710, 751, 763, 836, 859, 864, 891, 918, 929, 980, 988, 1006, 1019, 1037, 1050, 1063, 1100, 1108, 1158, 1172, 1187, 1197, 1199, 1229, 1262, 1271, 1295, 1313, 1334, 1340, 1363, 1419, 1476, 1485, 1491, 1521, 1533, 1634, 1654, 2032, 3049, 3064, 3102, 3127, 3151, 3167, 3168, 3171, 3187, 3196, 3208
Zero-point energy: 128.7 kcal/mol
Entropy at 298.15 K (vibrations below 60 cm^-1 counted as 60): 517.0 J/(mol K)
Rotational constants (GHz): 0.967, 0.202, 0.176